**Calculated molecules in contact (isolated molecules, best geometry found, against the relaxed molecules far apart, ±0.4 kJ/mol)**

pair: energy gained on contact (kJ/mol); closest contact
O=C1NC[C@@H]1Cl with ClC(Cl)Cl: 28.9; O···H 2.13 Å
N[C@@H](O)CS with CSC: 19.1; H···S 2.36 Å

15
O=C1NC[C@@H]1Cl and ClC(Cl)Cl, energy gained on contact 28.9 kJ/mol
O 1.4594 0.5461 -0.2137
C 0.5708 -0.0926 -0.7145
N -0.4585 -0.8254 -0.2124
C -0.9973 -1.2510 -1.5058
C 0.1140 -0.3962 -2.1562
Cl 1.2842 -1.2593 -3.1459
H -0.7536 -0.9757 0.7393
H -0.8985 -2.3157 -1.6990
H -2.0110 -0.9090 -1.7016
H -0.2299 0.4767 -2.7008
Cl 0.0230 -0.2052 3.1927
C 0.4684 1.3962 2.5809
Cl 1.1906 2.3604 3.8561
Cl -0.9441 2.2003 1.9014
H 1.1826 1.2504 1.7796

21
N[C@@H](O)CS and CSC, energy gained on contact 19.1 kJ/mol
N -1.5703 -0.0075 -0.6903
C -0.7205 0.9731 -1.3600
O -0.1401 1.8040 -0.3943
C 0.3265 0.2262 -2.1734
S 1.3703 1.3345 -3.1463
H -2.0270 -0.6011 -1.3725
H -2.3020 0.4876 -0.1945
H -1.2715 1.6473 -2.0205
H 0.3382 1.2356 0.2330
H 0.9319 -0.3834 -1.5034
H -0.1555 -0.4352 -2.8942
H 1.6735 2.1427 -2.1244
C -0.2784 -0.0944 2.7912
S 1.2828 -0.1380 1.8971
C 1.0943 -1.7543 1.1284
H -1.1027 -0.2283 2.0937
H -0.3576 0.8806 3.2653
H -0.3004 -0.8688 3.5549
H 1.9707 -1.9274 0.5080
H 1.0406 -2.5292 1.8902
H 0.1972 -1.7640 0.5120